Computed reaction energies (gas phase, 298.15 K, machine-learned potential, ±0.03 eV)

reaction: type, reaction enthalpy (eV)
C=CCC(CO)C(=O)NCC#N + O = CC(O)CC(CO)C(=O)NCC#N: addition of water to the C=C bond, -0.607
C=CCC(CO)C(=O)NCC#N + Br = CC(Br)CC(CO)C(=O)NCC#N: addition of hydrogen bromide to the C=C bond, -0.854
C=CCC(CO)C(=O)NCC#N + Cl = CC(Cl)CC(CO)C(=O)NCC#N: addition of hydrogen chloride to the C=C bond, -0.860
C=CCC(CO)C(=O)NCC#N + C = C=CCC + N#CCNC(=O)CCO: exchange of groups with methane, 0.226
C=CCC(CO)C(=O)NCC#N + C = C#N + C=CCC(CO)C(=O)NCC: exchange of groups with methane, 0.303
C=CCC(CO)C(=O)NCC#N + Cl = N#CCNC(=O)C(CO)CCCCl: addition of hydrogen chloride to the C=C bond, -0.577
C=CCC(CO)C(=O)NCC#N + [H][H] = CCCC(CO)C(=O)NCC#N: hydrogenation of the C=C bond, -1.241
C=CCC(CO)C(=O)NCC#N = C=CCC(C=O)C(=O)NCC#N + [H][H]: loss of hydrogen from the alcohol, 0.859
C=CCC(CO)C(=O)NCO + C = C=CCCCO + CC(=O)NCO: exchange of groups with methane, 0.252
C=CCC(CO)C(=O)NCO + O = C=CCC(CO)C(=O)O + NCO: hydrolysis of the C(=O)-N bond, 0.288
C=CCC(CO)C(=O)NCO + Br = CC(Br)CC(CO)C(=O)NCO: addition of hydrogen bromide to the C=C bond, -0.970
C=CCC(CO)C(=O)NCO + Cl = CC(Cl)CC(CO)C(=O)NCO: addition of hydrogen chloride to the C=C bond, -0.742
C=CCC(CO)C(=O)NCO + C = C=CCC + O=C(CCO)NCO: exchange of groups with methane, 0.222
C=CCC(CO)C(=O)NCO + ClCl = C=CC(Cl)C(CO)C(=O)NCO + Cl: chlorination of a saturated carbon, -1.220
C=CCC(CO)C(=O)NCO = C=CCC(CO)C(=O)NC=O + [H][H]: loss of hydrogen from the alcohol, 0.541
C=CCC(CO)C(=O)NCO + [H][H] = CCCC(CO)C(=O)NCO: hydrogenation of the C=C bond, -1.293
C=CCNC(=O)C(Br)CC(C)=O = C=CCNC(=O)C=CC(C)=O + Br: loss of hydrogen bromide, 0.697
C=CCNC(=O)C(Br)CC(C)=O + O = C=CCN + CC(=O)CC(Br)C(=O)O: hydrolysis of the C(=O)-N bond, 0.377
C=CCNC(=O)C(Br)CC(C)=O + C#N = C=CCNC(=O)C(Br)CC(C)(O)C#N: addition of hydrogen cyanide to the carbonyl group, -0.501
C=CCNC(=O)C(Br)CC(C)=O + N = C=CCNC(=O)C(N)CC(C)=O + Br: exchange of bromine for amino, -0.019
C=CCNC(=O)C(Br)CC(C)=O + O = CC(=O)CC(Br)C(=O)NCCCO: addition of water to the C=C bond, -0.553
C=CCNC(=O)C(Br)CC(C)=O + ClCl = C=CCNC(=O)C(Cl)(Br)CC(C)=O + Cl: chlorination of a saturated carbon, -1.053
C=CCNC(=O)C(Br)CC(C)=O + [H][H] = C=CCNC(=O)C(Br)CC(C)O: hydrogenation of the C=O bond, -0.601
C=CCNC(=O)C(Br)CC(C)=O + CO = C=CCNC(=O)C(Br)CC(C)(O)OC: addition of methanol to the carbonyl group, -0.296
C=CCNC(=O)C(CC(=O)O)C(C)(C)C + CO = C=CCNC(=O)C(CC(=O)OC)C(C)(C)C + O: esterification with methanol, -0.220
C=CCNC(=O)C(CC(=O)O)C(C)(C)C + CN = C=CCNC(=O)C(CC(=O)NC)C(C)(C)C + O: condensation of the acid with methylamine, -0.300
C=CCNC(=O)C(CC(=O)O)C(C)(C)C + C = C=C + CCNC(=O)C(CC(=O)O)C(C)(C)C: exchange of groups with methane, 0.229
C=CCNC(=O)C(CC(=O)O)C(C)(C)C + Cl = CC(Cl)CNC(=O)C(CC(=O)O)C(C)(C)C: addition of hydrogen chloride to the C=C bond, -0.826
C=CCNC(=O)C(CC(=O)O)C(C)(C)C + O = CC(O)CNC(=O)C(CC(=O)O)C(C)(C)C: addition of water to the C=C bond, -0.526
C=CCNC(=O)C(CC(=O)O)C(C)(C)C + [H][H] = CCCNC(=O)C(CC(=O)O)C(C)(C)C: hydrogenation of the C=C bond, -1.332
C=CCNC(=O)C(CC(=O)O)C(C)(C)C + Cl = CC(C)(C)C(CC(=O)O)C(=O)NCCCCl: addition of hydrogen chloride to the C=C bond, -0.752
C=CCNC(=O)C(CC(=O)O)C(C)(C)C + BrBr = CC(C)(C)C(CC(=O)O)C(=O)NCC(Br)CBr: addition of bromine to the C=C bond, -1.295